# Calculated bond strengths of CC(=O)NCSCC1CC1 (gas phase, 298.15 K, some bonds left out, ±2 kJ/mol)

bond  radicals formed                           bond dissociation enthalpy (kJ/mol)
C-S   [CH2]NC(C)=O + [S]CC1CC1                  289.0
C-S   CC(=O)NC[S] + [CH2]C1CC1                  307.2
C-C   methyl radical, [CH3] + O=[C]NCSCC1CC1    370.6
C-N   CC([NH])=O + [CH2]SCC1CC1                 376.2
C-H   CC(=O)N[CH]SCC1CC1 + hydrogen atom, [H]   381.8
C-C   [CH2]SCNC(C)=O + [CH]1CC1                 387.6
C-N   acetyl radical, C[C]=O + [NH]CSCC1CC1     403.1
C-H   [CH2]C(=O)NCSCC1CC1 + hydrogen atom, [H]  411.8
C-H   CC(=O)NCSC[C]1CC1 + hydrogen atom, [H]    447.3
N-H   CC(=O)[N]CSCC1CC1 + hydrogen atom, [H]    447.8
C-H   CC(=O)NCSCC1[CH]C1 + hydrogen atom, [H]   454.3